## Conformers, calculated (isolated molecules, atoms numbered as in the SMILES, hydrogens last, ±0.004 eV)

### CC(C)c1cc(CO)cc(Cl)n1

conformer	shape	energy above the lowest (eV)
1	C1-C2-C4-C5 117°; C5-C6-C7-O8 -30°; C6-C7-O8-H23 -64°	0.000
2	C1-C2-C4-C5 120°; C5-C6-C7-O8 -178°; C6-C7-O8-H23 -178°	0.015
3	C1-C2-C4-C5 120°; C5-C6-C7-O8 2°; C6-C7-O8-H23 -178°	0.017
4	C1-C2-C4-C5 -65°; C5-C6-C7-O8 0°; C6-C7-O8-H23 179°	0.055
5	C1-C2-C4-C5 -66°; C5-C6-C7-O8 179°; C6-C7-O8-H23 178°	0.063

### CC(C)c1cc(Cl)nc(C(C)(C)C)c1

conformer	shape	energy above the lowest (eV)
1	C1-C2-C4-C5 118°; N8-C9-C10-C11 -59°	0.000
2	C1-C2-C4-C5 -62°; N8-C9-C10-C11 -180°	0.006

### CC(C)c1cc(N)cc(F)n1

conformer	shape	energy above the lowest (eV)
1	C1-C2-C4-C5 117°; C5-C6-N7-H20 161°	0.000
2	C1-C2-C4-C5 -64°; C5-C6-N7-H20 -23°	0.054

### CC(C)c1cc(N)nc(Cl)c1

conformer	shape	energy above the lowest (eV)
1	C1-C2-C4-C5 119°; C5-C6-N7-H20 165°	0.000
2	C1-C2-C4-C5 -64°; C5-C6-N7-H20 -27°	0.008